Bond dissociation enthalpies of CCc1cccc(NC(=O)CC#N)c1, calculated (gas phase, 298.15 K, ±0.6 kcal/mol)

bond: radicals formed; bond dissociation enthalpy (kcal/mol)
C-C: [CH2]C(=O)Nc1cccc(CC)c1 + [C]#N; 115.8
C-H: CCc1cc[c]c(NC(=O)CC#N)c1 + hydrogen atom ([H]); 113.8
C-H: CCc1[c]c(NC(=O)CC#N)ccc1 + hydrogen atom ([H]); 113.4
C-N: CCc1c[c]ccc1 + N#CCC([NH])=O; 113.4
C-H: CCc1[c]ccc(NC(=O)CC#N)c1 + hydrogen atom ([H]); 113.4
C-H: CCc1c[c]cc(NC(=O)CC#N)c1 + hydrogen atom ([H]); 112.7
C-C: ethyl radical ([CH2]C) + N#CCC(=O)Nc1c[c]ccc1; 102.6
C-H: [CH2]Cc1cccc(NC(=O)CC#N)c1 + hydrogen atom ([H]); 101.9
N-H: CCc1cccc([N]C(=O)CC#N)c1 + hydrogen atom ([H]); 99.1
C-H: CCc1cccc(NC(=O)[CH]C#N)c1 + hydrogen atom ([H]); 91.1
C-H: C[CH]c1cccc(NC(=O)CC#N)c1 + hydrogen atom ([H]); 87.6
C-N: CCc1cccc([NH])c1 + N#CC[C]=O; 87.4
C-C: CCc1cccc(N[C]=O)c1 + [CH2]C#N; 79.6
C-C: methyl radical ([CH3]) + [CH2]c1cccc(NC(=O)CC#N)c1; 77.8